**Calculated reaction enthalpies from bond strengths (gas phase, 298.15 K, bond dissociation enthalpies in kcal/mol, ±0.5 kcal/mol)**

CP(C)C(N)(O)CC(=O)O + CCl → CP(C)C(C)(N)O + O=C(O)CCl; broken C-C in CP(C)C(N)(O)CC(=O)O 79.3, C-Cl in CCl 83.6; formed C-C in CP(C)C(C)(N)O 82.5, C-Cl in O=C(O)CCl 75.9; ΔH 162.9 - 158.4 = 4.5 kcal/mol

O=C(O)N1CCN(C(=O)O)CC1 + OO → O=C(O)N1CCN(O)CC1 + O=C(O)O; broken N-C in O=C(O)N1CCN(C(=O)O)CC1 97.0, O-O in OO 50.1; formed N-O in O=C(O)N1CCN(O)CC1 63.4, C-O in O=C(O)O 111.2; ΔH 147.1 - 174.6 = -27.5 kcal/mol

C#CCC(O)CCC=C + OO → C#CCC(O)C(O)CC=C + O; broken C-H in C#CCC(O)CCC=C 100.9, O-O in OO 50.1; formed C-O in C#CCC(O)C(O)CC=C 98.6, H-O in O 118.6; ΔH 151.0 - 217.2 = -66.2 kcal/mol

ON=CBr + N → NN=CBr + O; broken N-O in ON=CBr 61.5, N-H in N 107.2; formed N-N in NN=CBr 66.6, O-H in O 118.6; ΔH 168.7 - 185.2 = -16.5 kcal/mol